Reaction enthalpies from bond strengths, computed (gas phase, 298.15 K, bond dissociation enthalpies in kJ/mol, machine-learned potential, ±1.9 kJ/mol)

FC(F)(F)CCl + F -> FF + FC(F)CCl: ΔH 511.7 kJ/mol
  broken: F-C in FC(F)(F)CCl 523.1, F-H in F 570.3
  formed: F-F in FF 160.4, C-H in FC(F)CCl 421.3

BrCCC1CC1 + ClCl -> ClC(Br)CC1CC1 + Cl: ΔH -113.4 kJ/mol
  broken: C-H in BrCCC1CC1 414.0, Cl-Cl in ClCl 242.0
  formed: C-Cl in ClC(Br)CC1CC1 338.3, H-Cl in Cl 431.1